Computed positions (Å), relaxed molecules. Atoms in the order of the SMILES, hydrogens last

C=CCC#CCB(O)O

18
C=CCC#CCB(O)O
C 0.241 -3.375 -0.334
C 0.327 -2.424 0.593
C -0.858 -1.669 1.128
C -0.731 -0.227 0.897
C -0.617 0.962 0.714
C -0.406 2.364 0.372
B 0.508 2.528 -0.915
O 1.000 1.464 -1.601
O 0.801 3.787 -1.335
H 1.119 -3.892 -0.690
H -0.712 -3.657 -0.761
H 1.292 -2.149 1.001
H -1.771 -2.037 0.657
H -0.956 -1.846 2.202
H 0.050 2.900 1.206
H -1.363 2.858 0.188
H 0.721 0.633 -1.202
H 1.354 3.779 -2.119

c1ccc(Oc2ccon2)cc1

19
c1ccc(Oc2ccon2)cc1
C -1.098 -2.632 1.415
C -1.309 -1.319 1.823
C -0.991 -0.258 0.984
C -0.453 -0.536 -0.264
O -0.190 0.476 -1.184
C 0.623 1.481 -0.823
C 0.879 2.601 -1.659
C 1.752 3.321 -0.923
O 2.008 2.717 0.246
N 1.278 1.526 0.308
C -0.237 -1.835 -0.690
C -0.563 -2.888 0.158
H -1.347 -3.450 2.075
H -1.725 -1.115 2.800
H -1.143 0.764 1.293
H 0.475 2.806 -2.632
H 2.261 4.254 -1.089
H 0.178 -2.008 -1.673
H -0.396 -3.905 -0.166

COCC=C=CCP(C)C

25
COCC=C=CCP(C)C
C 1.499 -1.812 2.052
O 2.195 -2.485 1.026
C 1.739 -2.117 -0.261
C 2.164 -0.723 -0.641
C 1.327 0.236 -0.941
C 0.489 1.199 -1.234
C -0.095 2.142 -0.224
P -1.868 1.854 0.256
C -2.633 1.593 -1.393
C -1.768 0.108 0.812
H 1.633 -0.730 1.988
H 0.428 -2.035 2.007
H 1.900 -2.169 2.996
H 0.649 -2.204 -0.323
H 2.185 -2.839 -0.944
H 3.232 -0.530 -0.653
H 0.185 1.320 -2.268
H 0.479 2.109 0.703
H -0.041 3.167 -0.596
H -3.685 1.344 -1.255
H -2.585 2.516 -1.972
H -2.156 0.790 -1.956
H -1.285 -0.532 0.073
H -2.778 -0.258 0.999
H -1.212 0.055 1.748

C#CC1=C[C@H](CC(=O)O)C1

18
C#CC1=C[C@H](CC(=O)O)C1
C 4.169 0.794 -0.109
C 3.021 0.416 -0.121
C 1.683 -0.046 -0.087
C 0.634 0.034 -0.928
C -0.288 -0.754 -0.023
C -1.491 -0.014 0.523
C -2.506 0.292 -0.541
O -2.433 -0.031 -1.697
O -3.548 0.994 -0.048
C 0.928 -0.853 0.954
H 5.176 1.130 -0.112
H 0.488 0.481 -1.900
H -0.592 -1.715 -0.439
H -1.190 0.930 0.981
H -1.991 -0.591 1.304
H -4.147 1.146 -0.789
H 1.305 -1.860 1.121
H 0.783 -0.352 1.911

CC(C)(C)[C@H]1COC(=O)C1

24
CC(C)(C)[C@H]1COC(=O)C1
C 0.388 0.019 2.027
C 0.706 0.015 0.531
C 1.186 -1.381 0.135
C 1.823 1.022 0.257
C -0.551 0.457 -0.232
C -0.405 0.571 -1.750
O -1.738 0.486 -2.278
C -2.566 -0.104 -1.380
O -3.720 -0.310 -1.614
C -1.788 -0.427 -0.121
H 0.035 1.001 2.347
H 1.280 -0.224 2.606
H -0.381 -0.715 2.270
H 2.066 -1.639 0.726
H 1.470 -1.439 -0.915
H 0.432 -2.143 0.329
H 2.104 1.029 -0.797
H 1.514 2.030 0.534
H 2.712 0.770 0.835
H -0.820 1.450 0.141
H 0.015 1.517 -2.079
H 0.182 -0.247 -2.171
H -1.540 -1.490 -0.155
H -2.406 -0.250 0.753

N#CC[C@H](O)[C@@H]1CO1

15
N#CC[C@H](O)[C@@H]1CO1
N 0.064 -3.267 0.814
C -0.486 -2.250 0.809
C -1.118 -0.933 0.792
C -0.079 0.194 0.691
O -0.720 1.436 0.822
C 0.671 0.109 -0.619
C 1.260 1.295 -1.225
O 0.002 0.777 -1.696
H -1.801 -0.875 -0.056
H -1.696 -0.799 1.704
H 0.626 0.104 1.518
H -1.066 1.653 -0.053
H 1.073 -0.863 -0.875
H 2.078 1.179 -1.922
H 1.190 2.241 -0.705

C=CC[C@H]1C(=O)NC(=O)[C@H]1C(=C)C

26
C=CC[C@H]1C(=O)NC(=O)[C@H]1C(=C)C
C -2.056 -2.153 1.172
C -1.759 -1.860 -0.093
C -1.507 -0.478 -0.612
C -0.105 -0.347 -1.194
C 0.077 0.840 -2.124
O -0.737 1.345 -2.854
N 1.405 1.222 -2.021
C 2.100 0.595 -0.999
O 3.269 0.749 -0.764
C 1.091 -0.245 -0.219
C 0.771 0.453 1.084
C 0.810 -0.220 2.233
C 0.436 1.915 1.025
H -2.233 -3.172 1.486
H -2.128 -1.378 1.923
H -1.686 -2.663 -0.820
H -1.663 0.250 0.184
H -2.213 -0.244 -1.411
H 0.074 -1.214 -1.840
H 1.820 1.925 -2.610
H 1.527 -1.218 -0.003
H 1.069 -1.269 2.262
H 0.580 0.266 3.170
H 1.299 2.498 0.696
H 0.135 2.279 2.005
H -0.375 2.122 0.323

CCc1cccnc1Oc1ccccc1

28
CCc1cccnc1Oc1ccccc1
C -1.001 -1.242 -2.790
C 0.434 -1.551 -2.363
C 1.107 -0.371 -1.726
C 2.059 0.393 -2.378
C 2.628 1.501 -1.748
C 2.214 1.802 -0.466
N 1.299 1.080 0.199
C 0.779 0.046 -0.423
O -0.135 -0.730 0.227
C -0.675 -0.268 1.417
C -0.520 -1.057 2.544
C -1.130 -0.669 3.733
C -1.881 0.499 3.786
C -2.028 1.279 2.643
C -1.428 0.898 1.450
H -1.020 -0.414 -3.500
H -1.456 -2.109 -3.265
H -1.605 -0.968 -1.929
H 1.020 -1.855 -3.232
H 0.431 -2.387 -1.664
H 2.357 0.120 -3.382
H 3.371 2.108 -2.242
H 2.623 2.649 0.069
H 0.069 -1.959 2.479
H -1.015 -1.281 4.616
H -2.351 0.800 4.711
H -2.612 2.187 2.678
H -1.530 1.497 0.557